Tautomers (computed, isolated molecules, 298.15 K, from a machine-learned potential, ±0.4 kcal/mol)

tautomer A: tautomer B, ΔH (A to B) (kcal/mol), ΔG (A to B) (kcal/mol), B at equilibrium (%)
- O=CC=CNC=CO: O=CCC=NCC=O, 1.7, 0.5, 30
- O=CCN=CC=CO: O=CCC=NCC=O, 4.3, 3.0, <1
- OC=CC=NC=CO: O=CCC=NCC=O, 0.8, -1.1, 87
- O=CC=CNCC=O: O=CCC=NCC=O, 7.6, 6.9, <1
- N=C1C=CC(=C(N)O)S1: NC(=O)c1ccc(N)s1, -23.7, -23.8, >99
- N=C1C=CC(C(=N)O)S1: NC(=O)c1ccc(N)s1, -20.4, -21.0, >99
- N=C1CC=C(C(N)=O)S1: NC(=O)c1ccc(N)s1, -10.4, -9.8, >99
- N=C(O)c1ccc(N)s1: NC(=O)c1ccc(N)s1, -11.6, -11.8, >99
- OC(=CBr)CC1CC1: O=C(CBr)CC1CC1, -6.9, -7.0, >99
- OC(=CC1CC1)CBr: O=C(CBr)CC1CC1, -7.4, -7.5, >99
- N#CCC=CC=C(O)O: N#CCC=CCC(=O)O, -19.2, -19.0, >99
- C=CCC(=N)C=O: C=CC=C(N)C=O, -7.9, -7.4, >99
- C#CN1CC(C)C=C1O: C#CN1CC(C)CC1=O, -23.9, -23.8, >99
- N#Cc1cnc(=N)[nH]c1: N#Cc1cnc(N)nc1, -17.6, -17.4, >99
- NCC1CCC1=C(O)O: NCC1CCC1C(=O)O, -22.6, -22.2, >99
- C=C(O)Oc1ccoc1: CC(=O)Oc1ccoc1, -28.0, -28.1, >99
- OC(=S)CC(F)(F)F: O=C(S)CC(F)(F)F, -3.6, -4.0, >99
- N=c1[nH][nH][nH]c1=NN: NNc1[nH]nnc1N, -21.1, -21.7, >99
- N=NC1=C(N)NNN1: NNc1[nH]nnc1N, -33.1, -33.9, >99
- N=NC1NNN=C1N: NNc1[nH]nnc1N, -24.5, -24.9, >99
- NNc1n[nH]nc1N: NNc1[nH]nnc1N, 5.8, 6.1, <1